## Enthalpies of homolysis (calculated, isolated molecules, 298.15 K, some bonds left out, ±3 kJ/mol)

### C#Cc1cc2nc([N+](=O)[O-])nnc2cc1CCc1ccc(O)nn1

bond,radicals formed,enthalpy of homolysis (kJ/mol)
C-C,[C]#C + O=[N+]([O-])c1nnc2cc(CCc3ccc(O)nn3)[c]cc2n1,585.1
C-C,C#Cc1[c]cc2nnc([N+](=O)[O-])nc2c1 + [CH2]Cc1ccc(O)nn1,452.1
C-C,C#Cc1cc2nc([N+](=O)[O-])nnc2cc1[CH2] + [CH2]c1ccc(O)nn1,285.9
C-C,C#Cc1cc2nc([N+](=O)[O-])nnc2cc1C[CH2] + Oc1cc[c]nn1,434.8
C-O,C#Cc1cc2nc([N+](=O)[O-])nnc2cc1CCc1cc[c]nn1 + [OH],485.2
C-H,[C]#Cc1cc2nc([N+](=O)[O-])nnc2cc1CCc1ccc(O)nn1 + [H],556.3
C-H,C#Cc1[c]c2nc([N+](=O)[O-])nnc2cc1CCc1ccc(O)nn1 + [H],488.2
C-H,C#Cc1cc2nc([N+](=O)[O-])nnc2[c]c1CCc1ccc(O)nn1 + [H],486.2
C-H,C#Cc1cc2nc([N+](=O)[O-])nnc2cc1[CH]Cc1ccc(O)nn1 + [H],372.5
C-H,C#Cc1cc2nc([N+](=O)[O-])nnc2cc1C[CH]c1ccc(O)nn1 + [H],373.0
C-H,C#Cc1cc2nc([N+](=O)[O-])nnc2cc1CCc1[c]cc(O)nn1 + [H],468.1
C-H,C#Cc1cc2nc([N+](=O)[O-])nnc2cc1CCc1c[c]c(O)nn1 + [H],473.1
O-H,C#Cc1cc2nc([N+](=O)[O-])nnc2cc1CCc1ccc([O])nn1 + [H],416.1

### CCc1csc(C=O)n1

bond,radicals formed,enthalpy of homolysis (kJ/mol)
C-C,[CH3] + [CH2]c1csc(C=O)n1,332.6
C-C,[CH2]C + O=Cc1n[c]cs1,445.4
C-C,CCc1cs[c]n1 + [CH]=O,407.4
C-H,[CH2]Cc1csc(C=O)n1 + [H],427.3
C-H,C[CH]c1csc(C=O)n1 + [H],370.8
C-H,CCc1[c]sc(C=O)n1 + [H],493.9
C-H,CCc1csc([C]=O)n1 + [H],387.5

### CSCC(=O)c1cccc(Cc2ccccc2)c1

bond,radicals formed,enthalpy of homolysis (kJ/mol)
C-S,[CH3] + O=C(C[S])c1cccc(Cc2ccccc2)c1,313.8
C-S,C[S] + [CH2]C(=O)c1cccc(Cc2ccccc2)c1,283.6
C-C,[CH2]SC + O=[C]c1cccc(Cc2ccccc2)c1,321.7
C-C,CSC[C]=O + [c]1cccc(Cc2ccccc2)c1,413.9
C-C,CSCC(=O)c1c[c]ccc1 + [CH2]c1ccccc1,382.2
C-C,[CH2]c1cccc(C(=O)CSC)c1 + [c]1ccccc1,382.5
C-H,[CH2]SCC(=O)c1cccc(Cc2ccccc2)c1 + [H],394.7
C-H,CS[CH]C(=O)c1cccc(Cc2ccccc2)c1 + [H],352.6
C-H,CSCC(=O)c1[c]ccc(Cc2ccccc2)c1 + [H],469.0
C-H,CSCC(=O)c1c[c]cc(Cc2ccccc2)c1 + [H],470.6
C-H,CSCC(=O)c1cc[c]c(Cc2ccccc2)c1 + [H],470.8
C-H,CSCC(=O)c1cccc([CH]c2ccccc2)c1 + [H],345.8
C-H,CSCC(=O)c1cccc(Cc2[c]cccc2)c1 + [H],471.7
C-H,CSCC(=O)c1cccc(Cc2c[c]ccc2)c1 + [H],471.3
C-H,CSCC(=O)c1cccc(Cc2cc[c]cc2)c1 + [H],472.6
C-H,CSCC(=O)c1[c]c(Cc2ccccc2)ccc1 + [H],463.7